# Reaction energies, computed (gas phase, 298.15 K, ±0.5 to 1.2 kcal/mol)

reaction: type; heat of reaction (kcal/mol)
- CS(=O)C=C=CCC(N)=O + C=CC=C -> CS(=O)C=C1CC=CCC1CC(N)=O: Diels-Alder reaction with 1,3-butadiene; -49.9
- Nc1ccc(-c2ccc(Cl)s2)cc1 + ClCl -> Nc1ccc(-c2sc(Cl)cc2Cl)cc1 + Cl: chlorination of the aromatic ring; -27.1
- COC1CC1 + ClCl -> ClCOC1CC1 + Cl: chlorination of a saturated carbon; -32.3
- CSCCCC(F)(F)F + ClCl -> FC(F)(F)CCCSCCl + Cl: chlorination of a saturated carbon; -27.4
- CC(C)(C)CC=Cc1cccc(C#N)c1 + O -> CC(C)(C)CCC(O)c1cccc(C#N)c1: addition of water to the C=C bond; -6.5
- CCC1CSC(NC(=O)c2ccc(CCO)cn2)CC(C(C)C)C1 + ClCl -> CCC1CSC(NC(=O)c2ccc(CCO)c(Cl)n2)CC(C(C)C)C1 + Cl: chlorination of the aromatic ring; -29.3
- O=[N+]([O-])c1ccc(C2=CCCS2(=O)=O)cc1 + O -> O=[N+]([O-])c1ccc(C2(O)CCCS2(=O)=O)cc1: addition of water to the C=C bond; -9.9
- C#CCNC(=O)NCC#C + O -> C#CCN + C#CCNC(=O)O: hydrolysis of the C(=O)-N bond; 2.2
- CC(=O)NC1CO1 + ClCl -> CC(=O)NC1(Cl)CO1 + Cl: chlorination of a saturated carbon; -28.8
- CC(=O)Oc1ccc(F)cc1 + ClCl -> CC(=O)Oc1ccc(F)c(Cl)c1 + Cl: chlorination of the aromatic ring; -26.2
- CC(=O)Oc1cccc2ccc(C(C)=O)cc12 + C#N -> CC(=O)Oc1cccc2ccc(C(C)(O)C#N)cc12: addition of hydrogen cyanide to the carbonyl group; -8.6